Tautomeric equilibria, calculated (gas phase, 298.15 K, from a machine-learned potential, ±1.7 kJ/mol)

| tautomer A | tautomer B | ΔH (A to B) (kJ/mol) | ΔG (A to B) (kJ/mol) |
| --- | --- | --- | --- |
| COCC(=O)C=C(C)O | COCC(O)=CC(C)=O | 1.3 | 0.0 |
| C=C(O)CC(O)=COC | COCC(O)=CC(C)=O | -89.3 | -90.6 |
| COC=C(O)CC(C)=O | COCC(O)=CC(C)=O | -44.2 | -42.1 |
| COCC(=O)CC(C)=O | COCC(O)=CC(C)=O | -11.3 | -9.9 |
| N=C(O)COCC1CC1 | NC(=O)COCC1CC1 | -51.4 | -53.2 |
| NC(O)=COCC1CC1 | NC(=O)COCC1CC1 | -100.6 | -102.3 |
| C=C(O)CCC(=O)S | CC(=O)CCC(O)=S | -33.8 | -36.2 |
| C=C(O)CCC(O)=S | CC(=O)CCC(O)=S | -56.3 | -57.9 |
| CC(O)=CCC(O)=S | CC(=O)CCC(O)=S | -42.2 | -45.1 |
| CC(O)=CCC(=O)S | CC(=O)CCC(O)=S | -21.8 | -24.0 |